Conformers, calculated (gas phase, atoms numbered as in the SMILES, hydrogens last, from a machine-learned potential, ±0.1 kcal/mol)

**N#CN(O)c1[nH]nc2c1[C@](Cl)(C#CC(=O)O)C[C@H]2O[C@@H](Cl)C(=O)O**

| conformer | shape | energy above the lowest (kcal/mol) |
| --- | --- | --- |
| 1 | C2-N3-O4-H25 -107°; C2-N3-C5-N6 16°; C13-C14-O16-H27 180°; C17-C18-O19-C20 179°; C18-O19-C20-Cl21 78°; hydrogen bond O4-H···O15 1.90 Å; hydrogen bond O24-H···O19 1.93 Å | 0.00 |
| 2 | C2-N3-O4-H25 118°; C2-N3-C5-N6 36°; C13-C14-O16-H27 -180°; C17-C18-O19-C20 177°; C18-O19-C20-Cl21 71°; hydrogen bond O4-H···O15 1.92 Å | 0.22 |
| 3 | C2-N3-O4-H25 119°; C2-N3-C5-N6 27°; C13-C14-O16-H27 -180°; C17-C18-O19-C20 -179°; C18-O19-C20-Cl21 76°; hydrogen bond O24-H···O19 1.93 Å | 2.53 |
| 4 | C2-N3-O4-H25 118°; C2-N3-C5-N6 36°; C13-C14-O16-H27 -180°; C17-C18-O19-C20 172°; C18-O19-C20-Cl21 144°; hydrogen bond O4-H···O15 1.93 Å | 3.19 |
| 5 | C2-N3-O4-H25 -112°; C2-N3-C5-N6 17°; C13-C14-O16-H27 180°; C17-C18-O19-C20 -120°; C18-O19-C20-Cl21 -58° | 3.56 |

**N#CN(O)c1[nH]nc2c1[C@](Cl)(C#CC(=O)O)C[C@@H]2O[C@H](Cl)C(=O)O**

| conformer | shape | energy above the lowest (kcal/mol) |
| --- | --- | --- |
| 1 | C2-N3-O4-H25 -106°; C2-N3-C5-N6 14°; C13-C14-O16-H27 -180°; C17-C18-O19-C20 177°; C18-O19-C20-Cl21 -72°; hydrogen bond O4-H···O15 1.90 Å | 0.00 |
| 2 | C2-N3-O4-H25 -106°; C2-N3-C5-N6 14°; C13-C14-O16-H27 -180°; C17-C18-O19-C20 178°; C18-O19-C20-Cl21 -70°; hydrogen bond O4-H···O15 1.90 Å; hydrogen bond O24-H···O19 2.00 Å | 0.76 |
| 3 | C2-N3-O4-H25 116°; C2-N3-C5-N6 34°; C13-C14-O16-H27 -180°; C17-C18-O19-C20 179°; C18-O19-C20-Cl21 -71°; hydrogen bond O4-H···O15 1.92 Å | 1.76 |
| 4 | C2-N3-O4-H25 -111°; C2-N3-C5-N6 13°; C13-C14-O16-H27 180°; C17-C18-O19-C20 178°; C18-O19-C20-Cl21 -71° | 2.53 |
| 5 | C2-N3-O4-H25 -111°; C2-N3-C5-N6 16°; C13-C14-O16-H27 -180°; C17-C18-O19-C20 178°; C18-O19-C20-Cl21 -70°; hydrogen bond O24-H···O19 2.00 Å | 3.11 |

**N#CN(O)c1cn[nH]c1Br**

| conformer | shape | energy above the lowest (kcal/mol) |
| --- | --- | --- |
| 1 | C2-N3-O4-H11 -114°; C2-N3-C5-C6 -30° | 0.00 |
| 2 | C2-N3-O4-H11 -70°; C2-N3-C5-C6 28° | 1.93 |

**N#CN(c1ccnnn1)S(=O)(=O)[C@H](NN)OC1(N)CC1**

| conformer | shape | energy above the lowest (kcal/mol) |
| --- | --- | --- |
| 1 | C2-N3-C4-C5 155°; C2-N3-S10-O11 -169°; N3-S10-C13-N14 171°; S10-C13-N14-N15 77°; C13-N14-N15-H25 153° | 0.00 |
| 2 | C2-N3-C4-C5 20°; C2-N3-S10-O11 -134°; N3-S10-C13-N14 -60°; S10-C13-N14-N15 177°; C13-N14-N15-H25 36°; hydrogen bond N18-H···O11 2.21 Å | 0.19 |
| 3 | C2-N3-C4-C5 153°; C2-N3-S10-O11 -167°; N3-S10-C13-N14 90°; S10-C13-N14-N15 68°; C13-N14-N15-H25 -89° | 1.59 |
| 4 | C2-N3-C4-C5 11°; C2-N3-S10-O11 -115°; N3-S10-C13-N14 -24°; S10-C13-N14-N15 -64°; C13-N14-N15-H25 38°; hydrogen bond N18-H···O12 2.28 Å | 3.46 |
| 5 | C2-N3-C4-C5 -157°; C2-N3-S10-O11 163°; N3-S10-C13-N14 66°; S10-C13-N14-N15 169°; C13-N14-N15-H25 138° | 4.43 |

**N#CN(c1coc(OCO)n1)c1c(Br)c(F)cn1C(F)(F)F**

| conformer | shape | energy above the lowest (kcal/mol) |
| --- | --- | --- |
| 1 | C2-N3-C4-C5 -2°; O6-C7-O8-C9 -177°; C7-O8-C9-O10 -66°; O8-C9-O10-H26 74°; C2-N3-C12-C13 89°; hydrogen bond O10-H···N11 2.22 Å | 0.00 |
| 2 | C2-N3-C4-C5 -7°; O6-C7-O8-C9 -179°; C7-O8-C9-O10 -66°; O8-C9-O10-H26 74°; C2-N3-C12-C13 -92°; hydrogen bond O10-H···N11 2.23 Å | 0.07 |
| 3 | C2-N3-C4-C5 168°; O6-C7-O8-C9 -176°; C7-O8-C9-O10 -66°; O8-C9-O10-H26 76°; C2-N3-C12-C13 -88°; hydrogen bond O10-H···N11 2.23 Å | 0.72 |
| 4 | C2-N3-C4-C5 164°; O6-C7-O8-C9 -177°; C7-O8-C9-O10 -66°; O8-C9-O10-H26 76°; C2-N3-C12-C13 -88°; hydrogen bond O10-H···N11 2.23 Å | 0.73 |

**N#CN1C[C@H]([C@H](O)c2ncc([C@H](O)n3cnc(Cl)c3)s2)C[C@@H]1NN**

| conformer | shape | energy above the lowest (kcal/mol) |
| --- | --- | --- |
| 1 | C4-C5-C6-O7 71°; C5-C6-O7-H29 -113°; C5-C6-C8-N9 101°; C10-C11-C12-O13 -40°; C11-C12-O13-H32 -42°; hydrogen bond O7-H···N9 2.05 Å; hydrogen bond O13-H···N1 2.00 Å | 0.00 |
| 2 | C4-C5-C6-O7 -59°; C5-C6-O7-H29 167°; C5-C6-C8-N9 -73°; C10-C11-C12-O13 -151°; C11-C12-O13-H32 -175° | 9.24 |
| 3 | C4-C5-C6-O7 -175°; C5-C6-O7-H29 -80°; C5-C6-C8-N9 71°; C10-C11-C12-O13 -160°; C11-C12-O13-H32 -175° | 10.01 |
| 4 | C4-C5-C6-O7 -174°; C5-C6-O7-H29 -90°; C5-C6-C8-N9 86°; C10-C11-C12-O13 139°; C11-C12-O13-H32 173°; hydrogen bond O7-H···N9 2.23 Å | 10.47 |
| 5 | C4-C5-C6-O7 -55°; C5-C6-O7-H29 -119°; C5-C6-C8-N9 119°; C10-C11-C12-O13 -8°; C11-C12-O13-H32 177°; hydrogen bond O7-H···N9 2.04 Å | 10.49 |